Bonds broken and formed, computed (gas phase, 298.15 K, bond dissociation enthalpies in kJ/mol, machine-learned potential, ±2 kJ/mol)

O=C(O)C(NB(O)O)C(F)F + Br -> O=C(O)Br + OB(O)NCC(F)F: ΔH 35 kJ/mol
  broken: C-C in O=C(O)C(NB(O)O)C(F)F 345, Br-H in Br 365
  formed: C-Br in O=C(O)Br 288, C-H in OB(O)NCC(F)F 387

COCN=CC[N+](=O)[O-] + C -> COC + CN=CC[N+](=O)[O-]: ΔH 36 kJ/mol
  broken: O-C in COCN=CC[N+](=O)[O-] 318, C-H in C 438
  formed: O-C in COC 349, C-H in CN=CC[N+](=O)[O-] 371

Cc1cccc2ccc(CN)cc12 + ClCl -> Cc1cccc2ccc(C(N)Cl)cc12 + Cl: ΔH -143 kJ/mol
  broken: C-H in Cc1cccc2ccc(CN)cc12 330, Cl-Cl in ClCl 242
  formed: C-Cl in Cc1cccc2ccc(C(N)Cl)cc12 284, H-Cl in Cl 431

CSC(O)(O)Cc1ccc(C)cc1 + [H][H] -> Cc1ccccc1 + CSC(C)(O)O: ΔH -25 kJ/mol
  broken: C-C in CSC(O)(O)Cc1ccc(C)cc1 437, H-H in [H][H] 435
  formed: C-H in Cc1ccccc1 472, C-H in CSC(C)(O)O 425

Nc1ccc(CC(N)(O)[SiH3])cc1 + N -> Nc1ccc(N)cc1 + CC(N)(O)[SiH3]: ΔH 36 kJ/mol
  broken: C-C in Nc1ccc(CC(N)(O)[SiH3])cc1 435, N-H in N 449
  formed: C-N in Nc1ccc(N)cc1 430, C-H in CC(N)(O)[SiH3] 418

C#Cc1cc(C(=O)O)on1 + F -> C#CF + O=C(O)c1ccno1: ΔH 129 kJ/mol
  broken: C-C in C#Cc1cc(C(=O)O)on1 594, F-H in F 570
  formed: C-F in C#CF 542, C-H in O=C(O)c1ccno1 493